## Enthalpies of homolysis (calculated, isolated molecules, 298.15 K, some bonds left out, ±0.6 kcal/mol)

### CC(=O)c1cc([Si](C)(C)C)[nH]n1

bond	radicals formed	enthalpy of homolysis (kcal/mol)
C-H	CC(=O)c1[c]c([Si](C)(C)C)[nH]n1 + [H]	121.3
C-Si	CC(=O)c1c[c][nH]n1 + C[Si](C)C	113.3
N-H	CC(=O)C1=N[N]C([Si](C)(C)C)=C1 + [H]	109.7
C-C	C[C]=O + C[Si](C)(C)c1c[c]n[nH]1	104.2
C-H	[CH2][Si](C)(C)c1cc(C(C)=O)n[nH]1 + [H]	100.9
C-H	[CH2]C(=O)c1cc([Si](C)(C)C)[nH]n1 + [H]	95.9
C-Si	CC(=O)c1cc([Si](C)C)[nH]n1 + [CH3]	92.0
C-C	[CH3] + C[Si](C)(C)c1cc([C]=O)n[nH]1	87.3

### Cc1ccc(Cc2ccccc2)cn1

bond	radicals formed	enthalpy of homolysis (kcal/mol)
C-H	Cc1ccc(Cc2cc[c]cc2)cn1 + [H]	112.9
C-H	Cc1ccc(Cc2[c]cccc2)cn1 + [H]	112.6
C-H	Cc1ccc(Cc2c[c]ccc2)cn1 + [H]	112.5
C-H	Cc1[c]cc(Cc2ccccc2)cn1 + [H]	112.4
C-H	Cc1c[c]c(Cc2ccccc2)cn1 + [H]	112.2
C-H	Cc1ccc(Cc2ccccc2)[c]n1 + [H]	106.8
C-C	[CH3] + [c]1ccc(Cc2ccccc2)cn1	99.9
C-H	[CH2]c1ccc(Cc2ccccc2)cn1 + [H]	90.7
C-C	[CH2]c1ccc(C)nc1 + [c]1ccccc1	90.6
C-H	Cc1ccc([CH]c2ccccc2)cn1 + [H]	83.0